Computed bond dissociation enthalpies of CC(=O)N1CC(C(N)=O)CC1=O (gas phase, 298.15 K, ±2 kJ/mol)

bond: radicals formed, bond dissociation enthalpy (kJ/mol)
N-H: CC(=O)N1CC(C([NH])=O)CC1=O + [H], 473
C-N: CC(=O)N1CC([C]=O)CC1=O + [NH2], 419
C-N: C[C]=O + NC(=O)C1C[N]C(=O)C1, 414
C-H: [CH2]C(=O)N1CC(C(N)=O)CC1=O + [H], 409
C-H: CC(=O)N1CC(C(N)=O)[CH]C1=O + [H], 400
C-H: CC(=O)N1[CH]C(C(N)=O)CC1=O + [H], 396
C-H: CC(=O)N1C[C](C(N)=O)CC1=O + [H], 385
C-C: [CH3] + NC(=O)C1CC(=O)N([C]=O)C1, 382
C-C: CC(=O)N1C[CH]CC1=O + N[C]=O, 354